Enthalpies of isomers, computed (gas phase, 298.15 K)

**C4H8ClNO (±0.007 eV)**

| isomer | ΔH relative to the lowest isomer listed (eV) |
| --- | --- |
| COC[C@H]1N[C@H]1Cl | 0.052 |
| COC[C@H]1N[C@@H]1Cl | 0.000 |

**C11H9N5O7S (±0.015 eV)**

| isomer | ΔH relative to the lowest isomer listed (eV) |
| --- | --- |
| N#C/C=C/c1onc(S(=O)(=O)CC(=O)/C=N\O)c1/C=N\OC(N)=O | 0.351 |
| N#C/C=C/c1onc(S(=O)(=O)CC(=O)/C=N\O)c1/C=N/OC(N)=O | 0.274 |
| N#C/C=C/c1onc(S(=O)(=O)CC(=O)/C=N/O)c1/C=N/OC(N)=O | 0.079 |
| N#C/C=C/c1onc(S(=O)(=O)CC(=O)/C=N/O)c1/C=N\OC(N)=O | 0.000 |

**C13H14ClNOS (±0.012 eV)**

| isomer | ΔH relative to the lowest isomer listed (eV) |
| --- | --- |
| C=C[C@H](NC(C)=O)S/C=C\c1ccc(Cl)cc1 | 0.047 |
| C=C[C@H](NC(C)=O)S/C=C/c1ccc(Cl)cc1 | 0.000 |

**C6H9ClO2S (±0.009 eV)**

| isomer | ΔH relative to the lowest isomer listed (eV) |
| --- | --- |
| C=CO[C@H](Cl)/C=C\[S@](C)=O | 0.112 |
| C=CO[C@H](Cl)/C=C\[S@@](C)=O | 0.082 |
| C=CO[C@H](Cl)/C=C/[S@](C)=O | 0.008 |
| C=CO[C@H](Cl)/C=C/[S@@](C)=O | 0.000 |

**C6H12O2 (±0.016 eV)**

| isomer | ΔH relative to the lowest isomer listed (eV) |
| --- | --- |
| C=CC[C@H](C)OOC | 4.297 |
| COCOCC1CC1 | 2.573 |
| CC(C)(C)[C@H]1O[C@@H]1O | 1.663 |
| CO[C@H]1CCCOC1 | 1.651 |
| CC(C)[C@H](C)C(=O)O | 0.000 |

**C13H18N4O2 (±0.04 eV)**

| isomer | ΔH relative to the lowest isomer listed (eV) |
| --- | --- |
| NC(=O)[C@H]1CC[C@H](/N=N/c2ccccc2)[C@@H](NO)C1 | 1.618 |
| CO[C@H](N)CN(O)c1cnc(C)c2cc(C)cnc12 | 1.492 |
| O=C(O[C@H]1C[C@@H]2CCCC[C@@H]2CN1)c1nccnn1 | 0.784 |
| OCC[C@H]1CCN([C@@H](O)n2cnc3ncccc32)C1 | 0.000 |

**C6H5N3O4 (±0.02 eV)**

| isomer | ΔH relative to the lowest isomer listed (eV) |
| --- | --- |
| O=C(OC[N+](=O)[O-])c1cccnn1 | 3.170 |
| C#COC(=O)c1c(O)nnn1CO | 2.703 |
| COC(=O)c1cnnnc1C(=O)O | 0.910 |
| COC(=O)c1cc(C(=O)O)nnn1 | 0.796 |
| CC(=O)c1nncnc1OC(=O)O | 0.115 |
| C=Cc1[nH]nnc1C(=O)OC(=O)O | 0.000 |

**C14H25FOS (±0.012 eV)**

| isomer | ΔH relative to the lowest isomer listed (eV) |
| --- | --- |
| OCC[C@H]1CCCCC[C@@]2(F)CCC[C@H](S)[C@H]12 | 0.206 |
| OCC[C@H]1CCCCC[C@]2(F)CCC[C@@H](S)[C@H]12 | 0.081 |
| OCC[C@H]1CCCCC[C@]2(F)CCC[C@H](S)[C@H]12 | 0.004 |
| OCC[C@H]1CCCCC[C@]2(F)CCC[C@@H](S)[C@@H]12 | 0.000 |